Heats of reaction (computed, gas phase, 298.15 K, from a machine-learned potential, ±0.9 kcal/mol)

reaction	reaction enthalpy (kcal/mol)
CC(=O)CC(=N)OCc1ccc([N+](=O)[O-])cc1 + C = CCC(C)=O + N=COCc1ccc([N+](=O)[O-])cc1	6.7
CC(=O)CC(=N)OCc1ccc([N+](=O)[O-])cc1 + ClCl = CC(=O)CC(=N)OCc1ccc([N+](=O)[O-])cc1Cl + Cl	-28.5
CC(=O)CC(=N)OCc1ccc([N+](=O)[O-])cc1 + O[N+](=O)[O-] = CC(=O)CC(=N)OCc1ccc([N+](=O)[O-])c([N+](=O)[O-])c1 + O	-19.6
CC(=O)CC(=N)OCc1ccc([N+](=O)[O-])cc1 + CN = CN=C(C)CC(=N)OCc1ccc([N+](=O)[O-])cc1 + O	-0.7
NC1CNCCCO1 + ClCl = NC1CNCC(Cl)CO1 + Cl	-32.5
NC1CNCCCO1 + ClCl = NC1(Cl)CNCCCO1 + Cl	-36.1